# Reaction thermochemistry (computed, isolated molecules, 298.15 K, machine-learned potential, ±2 kJ/mol)

reaction	type	heat of reaction (kJ/mol)
Cc1nc(Br)c[nH]1 + ClCl -> ClCc1nc(Br)c[nH]1 + Cl	chlorination of a saturated carbon	-109.6
OCC1CCCC1 -> C=C1CCCC1 + O	loss of water	24.7
Cc1c[nH]c(C#N)n1 + O -> Cc1c[nH]c(C(N)=O)n1	addition of water to the C≡N bond	-113.9
CB(C)C[SiH3] + ClCl -> CB(C[SiH3])CCl + Cl	chlorination of a saturated carbon	-114.8
CC(=O)CC(F)(F)F + [H][H] -> CC(O)CC(F)(F)F	hydrogenation of the C=O bond	-71.4
COC(=O)c1ccon1 + ClCl -> COC(=O)c1nocc1Cl + Cl	chlorination of the aromatic ring	-91.5